**Calculated electron affinities of radicals (isolated molecules, 298.15 K, machine-learned potential, ±0.5 kcal/mol)**

{"radical": "C1CC2COCCC2[N]1", "anion": "C1CC2COCCC2[N-]1", "electron_affinity_kcal_per_mol": 21.5}
{"radical": "C1CC2COC[N]C2C1", "anion": "C1CC2COC[N-]C2C1", "electron_affinity_kcal_per_mol": 30.6}